Computed bonds broken and formed (gas phase, 298.15 K, bond dissociation enthalpies in kJ/mol, ±3 kJ/mol)

C#CN1CCC(Cc2ccccc2)C1 + bromine, BrBr → BrN1CCC(Cc2ccccc2)C1 + bromoacetylene, C#CBr; broken N-C in C#CN1CCC(Cc2ccccc2)C1 470, Br-Br in bromine, BrBr 192; formed N-Br in BrN1CCC(Cc2ccccc2)C1 190, C-Br in bromoacetylene, C#CBr 399; ΔH 662 - 589 = 73 kJ/mol